Calculated electron affinities of radicals (isolated molecules, 298.15 K, ±0.5 kcal/mol):

radical: anion, electron affinity (kcal/mol)
N=C([CH]C=O)C(F)F: N=C([CH-]C=O)C(F)F, 67.7